Enthalpies of homolysis (calculated, isolated molecules, 298.15 K, ±0.6 kcal/mol)

CC(=O)OC1CCC(C(C)(C)C)C1:

bond: radicals formed | enthalpy of homolysis (kcal/mol)
C-H: [CH2]C(C)(C)C1CCC(OC(C)=O)C1 + [H] | 102.6
C-O: C[C]=O + CC(C)(C)C1CCC([O])C1 | 100.1
C-H: [CH2]C(=O)OC1CCC(C(C)(C)C)C1 + [H] | 99.2
C-H: CC(=O)O[C]1CCC(C(C)(C)C)C1 + [H] | 98.2
C-H: CC(=O)OC1[CH]CC(C(C)(C)C)C1 + [H] | 97.6
C-H: CC(=O)OC1C[CH]C(C(C)(C)C)C1 + [H] | 96.9
C-H: CC(=O)OC1[CH]C(C(C)(C)C)CC1 + [H] | 96.7
C-H: CC(=O)OC1CC[C](C(C)(C)C)C1 + [H] | 94.9
C-C: [CH3] + CC(C)(C)C1CCC(O[C]=O)C1 | 93.7
C-O: CC([O])=O + CC(C)(C)C1C[CH]CC1 | 88.9
C-C: C[C](C)C1CCC(OC(C)=O)C1 + [CH3] | 87.1
C-C: CC(=O)OC1C[CH]CC1 + C[C](C)C | 83.0

CC(=O)OC1CCC(C(F)(F)F)C1:

C-F: CC(=O)OC1CCC([C](F)F)C1 + [F] | 128.0
C-O: C[C]=O + [O]C1CCC(C(F)(F)F)C1 | 100.3
C-C: CC(=O)OC1C[CH]CC1 + F[C](F)F | 99.0
C-H: CC(=O)OC1[CH]C(C(F)(F)F)CC1 + [H] | 98.7
C-H: CC(=O)O[C]1CCC(C(F)(F)F)C1 + [H] | 98.7
C-H: [CH2]C(=O)OC1CCC(C(F)(F)F)C1 + [H] | 98.5
C-H: CC(=O)OC1CC[C](C(F)(F)F)C1 + [H] | 98.1
C-H: CC(=O)OC1C[CH]C(C(F)(F)F)C1 + [H] | 97.9
C-H: CC(=O)OC1[CH]CC(C(F)(F)F)C1 + [H] | 97.9
C-C: [CH3] + O=[C]OC1CCC(C(F)(F)F)C1 | 94.1
C-O: CC([O])=O + FC(F)(F)C1C[CH]CC1 | 88.5

CC(=O)OC1CCC(C)C1:

C-H: [CH2]C1CCC(OC(C)=O)C1 + [H] | 101.5
C-O: C[C]=O + CC1CCC([O])C1 | 99.7
C-H: [CH2]C(=O)OC1CCC(C)C1 + [H] | 98.4
C-H: CC(=O)O[C]1CCC(C)C1 + [H] | 97.7
C-H: CC(=O)OC1[CH]C(C)CC1 + [H] | 97.4
C-H: CC(=O)OC1C[CH]C(C)C1 + [H] | 97.1
C-H: CC(=O)OC1[CH]CC(C)C1 + [H] | 97.0
C-H: C[C]1CCC(OC(C)=O)C1 + [H] | 95.0
C-C: [CH3] + CC1CCC(O[C]=O)C1 | 93.5
C-O: CC([O])=O + CC1C[CH]CC1 | 88.1
C-C: CC(=O)OC1C[CH]CC1 + [CH3] | 86.8

CC(=O)OC1CCC(C2CCC2)C1:

C-H: CC(=O)OC1CCC(C2[CH]CC2)C1 + [H] | 100.5
C-O: C[C]=O + [O]C1CCC(C2CCC2)C1 | 100.0
C-H: CC(=O)OC1CCC(C2C[CH]C2)C1 + [H] | 100.0
C-H: CC(=O)OC1CCC([C]2CCC2)C1 + [H] | 98.7
C-H: [CH2]C(=O)OC1CCC(C2CCC2)C1 + [H] | 98.4
C-H: CC(=O)O[C]1CCC(C2CCC2)C1 + [H] | 98.2
C-H: CC(=O)OC1[CH]C(C2CCC2)CC1 + [H] | 97.3
C-H: CC(=O)OC1[CH]CC(C2CCC2)C1 + [H] | 96.9
C-H: CC(=O)OC1C[CH]C(C2CCC2)C1 + [H] | 96.9
C-H: CC(=O)OC1CC[C](C2CCC2)C1 + [H] | 94.8
C-C: [CH3] + O=[C]OC1CCC(C2CCC2)C1 | 93.5
C-O: CC([O])=O + [CH]1CCC(C2CCC2)C1 | 88.0
C-C: CC(=O)OC1C[CH]CC1 + [CH]1CCC1 | 87.6

CC(=O)OC1CCC(C=O)C1:

C-O: C[C]=O + [O]C1CCC(C=O)C1 | 100.3
C-H: [CH2]C(=O)OC1CCC(C=O)C1 + [H] | 99.2
C-H: CC(=O)OC1[CH]C(C=O)CC1 + [H] | 99.0
C-H: CC(=O)O[C]1CCC(C=O)C1 + [H] | 98.9
C-H: CC(=O)OC1[CH]CC(C=O)C1 + [H] | 98.8
C-H: CC(=O)OC1C[CH]C(C=O)C1 + [H] | 97.0
C-C: [CH3] + O=[C]OC1CCC(C=O)C1 | 94.3
C-H: CC(=O)OC1CCC([C]=O)C1 + [H] | 89.6
C-O: CC([O])=O + O=CC1C[CH]CC1 | 89.2
C-H: CC(=O)OC1CC[C](C=O)C1 + [H] | 87.7
C-C: CC(=O)OC1C[CH]CC1 + [CH]=O | 81.6

CC(=O)OC1CCC(N(C)C)C1:

C-O: C[C]=O + CN(C)C1CCC([O])C1 | 99.9
C-H: CC(=O)OC1[CH]C(N(C)C)CC1 + [H] | 99.3
C-H: [CH2]C(=O)OC1CCC(N(C)C)C1 + [H] | 98.4
C-H: CC(=O)OC1C[CH]C(N(C)C)C1 + [H] | 98.1
C-H: CC(=O)O[C]1CCC(N(C)C)C1 + [H] | 97.7
C-H: CC(=O)OC1[CH]CC(N(C)C)C1 + [H] | 96.8
C-C: [CH3] + CN(C)C1CCC(O[C]=O)C1 | 93.6
C-H: [CH2]N(C)C1CCC(OC(C)=O)C1 + [H] | 92.8
C-H: CC(=O)OC1CC[C](N(C)C)C1 + [H] | 90.4
C-O: CC([O])=O + CN(C)C1C[CH]CC1 | 87.9
C-N: C[N]C1CCC(OC(C)=O)C1 + [CH3] | 78.4
C-N: CC(=O)OC1C[CH]CC1 + C[N]C | 76.9

CC(=O)OC1CCC(OC(C)=O)C1:

C-O: C[C]=O + CC(=O)OC1CCC([O])C1 | 99.9
C-H: CC(=O)OC1[CH]C(OC(C)=O)CC1 + [H] | 99.2
C-H: [CH2]C(=O)OC1CCC(OC(C)=O)C1 + [H] | 99.1
C-H: CC(=O)OC1[CH]CC(OC(C)=O)C1 + [H] | 98.5
C-H: CC(=O)O[C]1CCC(OC(C)=O)C1 + [H] | 97.9
C-C: [CH3] + CC(=O)OC1CCC(O[C]=O)C1 | 93.8
C-O: CC([O])=O + CC(=O)OC1C[CH]CC1 | 88.2

CC(=O)OC1CCC([N+](=O)[O-])C1:

C-O: C[C]=O + [O]C1CCC([N+](=O)[O-])C1 | 100.4
C-H: CC(=O)OC1[CH]CC([N+](=O)[O-])C1 + [H] | 99.2
C-H: CC(=O)OC1[CH]C([N+](=O)[O-])CC1 + [H] | 98.6
C-H: [CH2]C(=O)OC1CCC([N+](=O)[O-])C1 + [H] | 98.5
C-H: CC(=O)OC1C[CH]C([N+](=O)[O-])C1 + [H] | 98.3
C-H: CC(=O)O[C]1CCC([N+](=O)[O-])C1 + [H] | 98.0
C-C: [CH3] + O=[C]OC1CCC([N+](=O)[O-])C1 | 94.4
C-H: CC(=O)OC1CC[C]([N+](=O)[O-])C1 + [H] | 92.6
C-O: CC([O])=O + O=[N+]([O-])C1C[CH]CC1 | 88.6
C-N: CC(=O)OC1C[CH]CC1 + O=[N+][O-] | 60.5